# Electron affinities of radicals, calculated (isolated molecules, 298.15 K, ±0.02 eV)

{"radical": "[O]C(=O)c1ncc(C2CC2)cn1", "anion": "O=C([O-])c1ncc(C2CC2)cn1", "electron_affinity_ev": 3.375}
{"radical": "[O]C(=O)c1ncc(F)cn1", "anion": "O=C([O-])c1ncc(F)cn1", "electron_affinity_ev": 3.603}
{"radical": "[O]C(=O)c1ncc(S)cn1", "anion": "O=C([O-])c1ncc(S)cn1", "electron_affinity_ev": 3.750}
{"radical": "O=C(O)c1ncc([S])cn1", "anion": "O=C(O)c1ncc([S-])cn1", "electron_affinity_ev": 3.521}
{"radical": "[O]C(=O)c1ncc([N+](=O)[O-])cn1", "anion": "O=C([O-])c1ncc([N+](=O)[O-])cn1", "electron_affinity_ev": 4.187}
{"radical": "[O]Cc1ncc(C=O)cn1", "anion": "O=Cc1cnc(C[O-])nc1", "electron_affinity_ev": 2.362}